## Bond lengths and angles (computed, isolated molecules, atoms numbered as in the SMILES, hydrogens last)

### CS(=O)(=O)[C@@H](O[C@@H]1CCCSC1)c1nnon1

bond: length (Å)
- C1-S2: 1.760
- S2=O3: 1.432
- S2=O4: 1.432
- S2-C5: 1.819
- C5-O6: 1.393
- O6-C7: 1.444
- C7-C8: 1.515
- C8-C9: 1.526
- C9-C10: 1.521
- C10-S11: 1.806
- S11-C12: 1.804
- C5-C13: 1.493
- C13:N14: 1.381
- N14:N15: 1.253
- N15:O16: 1.394
- O16:N17: 1.351
- C12-C7: 1.518
- N17:C13: 1.298
- C1-H18: 1.088
- C1-H19: 1.086
- C1-H20: 1.085
- C5-H21: 1.094
- C7-H22: 1.095
- C8-H23: 1.090
- C8-H24: 1.094
- C9-H25: 1.092
- C9-H26: 1.092
- C10-H27: 1.089
- C10-H28: 1.092
- C12-H29: 1.089
- C12-H30: 1.091

angle: value (degrees)
- C1-S2-O3: 108.7
- C1-S2-O4: 109.8
- C1-S2-C5: 103.5
- O3-S2-O4: 120.7
- O3-S2-C5: 106.2
- O4-S2-C5: 106.7
- S2-C5-O6: 109.1
- S2-C5-C13: 111.4
- O6-C5-C13: 112.0
- C5-O6-C7: 114.8
- O6-C7-C8: 105.5
- O6-C7-C12: 110.5
- C8-C7-C12: 112.4
- C7-C8-C9: 112.8

### CC(C)(C)c1cccc(NCC#N)c1

bond: length (Å)
- C1-C2: 1.533
- C2-C3: 1.526
- C2-C4: 1.532
- C2-C5: 1.525
- C5:C6: 1.390
- C6:C7: 1.395
- C7:C8: 1.381
- C8:C9: 1.399
- C9-N10: 1.405
- N10-C11: 1.439
- C11-C12: 1.481
- C12#N13: 1.156
- C9:C14: 1.390
- C14:C5: 1.402
- C1-H15: 1.091
- C1-H16: 1.089
- C1-H17: 1.090
- C3-H18: 1.090
- C3-H19: 1.090
- C3-H20: 1.090
- C4-H21: 1.089
- C4-H22: 1.090
- C4-H23: 1.091
- C6-H24: 1.079
- C7-H25: 1.081
- C8-H26: 1.082
- N10-H27: 1.007
- C11-H28: 1.088
- C11-H29: 1.089
- C14-H30: 1.080

angle: value (degrees)
- C1-C2-C3: 108.3
- C1-C2-C4: 109.4
- C1-C2-C5: 109.0
- C3-C2-C4: 108.2
- C3-C2-C5: 112.1
- C4-C2-C5: 109.8
- C2-C5-C6: 122.8
- C2-C5-C14: 118.7
- C6-C5-C14: 118.4
- C5-C6-C7: 120.3
- C6-C7-C8: 120.9
- C7-C8-C9: 119.6
- C8-C9-N10: 118.3
- C8-C9-C14: 119.3